## Calculated bonds broken and formed (gas phase, 298.15 K, bond dissociation enthalpies in kcal/mol, ±0.6 kcal/mol)

CC(=O)C1CCN(C(=O)O)C(=O)C1 + N -> NC(=O)C1CCN(C(=O)O)C(=O)C1 + C: ΔH -12.0 kcal/mol
  broken: C-C in CC(=O)C1CCN(C(=O)O)C(=O)C1 85.7, N-H in N 107.2
  formed: C-N in NC(=O)C1CCN(C(=O)O)C(=O)C1 100.2, C-H in C 104.7

CC(=O)C1CCN(C(N)=O)C(=O)C1 + N -> CN + NC(=O)N1CCC(C=O)CC1=O: ΔH 18.5 kcal/mol
  broken: C-C in CC(=O)C1CCN(C(N)=O)C(=O)C1 85.2, N-H in N 107.2
  formed: C-N in CN 84.2, C-H in NC(=O)N1CCC(C=O)CC1=O 89.7

CC(=O)C1CCN(N)C(=O)C1 + Cl -> CC(=O)C1CCN(Cl)C(=O)C1 + N: ΔH 8.5 kcal/mol
  broken: N-N in CC(=O)C1CCN(N)C(=O)C1 75.4, Cl-H in Cl 103.0
  formed: N-Cl in CC(=O)C1CCN(Cl)C(=O)C1 62.7, N-H in N 107.2

CC(=O)C1CCN([N+](=O)[O-])C(=O)C1 + BrBr -> CC(=O)Br + O=C1CC(Br)CCN1[N+](=O)[O-]: ΔH -11.7 kcal/mol
  broken: C-C in CC(=O)C1CCN([N+](=O)[O-])C(=O)C1 81.7, Br-Br in BrBr 46.0
  formed: C-Br in CC(=O)Br 69.3, C-Br in O=C1CC(Br)CCN1[N+](=O)[O-] 70.1